Molecules relaxed and distorted: calculated positions (Å); atoms in the order of the SMILES, hydrogens last

# C#CCC[C@@H](CN)CC(=O)O

1.976 eV higher:
{"atoms": ["C", "C", "C", "C", "C", "C", "N", "C", "C", "O", "O", "H", "H", "H", "H", "H", "H", "H", "H", "H", "H", "H", "H", "H"],
 "positions": [[1.615, -3.888, -0.779], [0.934, -2.838, -1.048], [0.28, -1.535, -1.297], [0.001, -0.895, 0.069], [-0.933, 0.349, -0.07], [-1.447, 0.894, 1.225], [-0.275, 1.378, 2.051], [-0.386, 1.384, -1.017], [1.178, 1.626, -0.787], [1.906, 1.5, -1.823], [1.591, 2.076, 0.382], [2.097, -4.679, -0.654], [-0.708, -1.843, -1.823], [0.843, -0.897, -1.92], [0.869, -0.603, 0.643], [-0.578, -1.609, 0.714], [-1.913, -0.05, -0.566], [-2.093, 1.615, 1.122], [-2.027, 0.074, 1.828], [0.162, 0.557, 2.545], [-0.651, 1.967, 2.782], [-0.458, 1.232, -2.028], [-0.809, 2.323, -0.785], [0.893, 1.91, 1.031]]}

Relaxed:
{"atoms": ["C", "C", "C", "C", "C", "C", "N", "C", "C", "O", "O", "H", "H", "H", "H", "H", "H", "H", "H", "H", "H", "H", "H", "H"],
 "positions": [[1.578, -3.864, -0.813], [0.989, -2.835, -1.022], [0.265, -1.582, -1.229], [-0.072, -0.898, 0.099], [-0.961, 0.332, -0.08], [-1.452, 0.872, 1.26], [-0.35, 1.357, 2.103], [-0.325, 1.416, -0.974], [1.177, 1.625, -0.84], [1.926, 1.476, -1.773], [1.63, 2.008, 0.355], [2.106, -4.771, -0.647], [-0.657, -1.79, -1.778], [0.869, -0.92, -1.852], [0.861, -0.629, 0.598], [-0.584, -1.617, 0.743], [-1.865, 0.003, -0.603], [-2.117, 1.715, 1.076], [-2.04, 0.097, 1.762], [0.124, 0.579, 2.545], [-0.702, 1.94, 2.849], [-0.487, 1.172, -2.021], [-0.816, 2.373, -0.783], [0.906, 1.949, 1.026]]}

# NC(=O)c1cccc(S)c1

Relaxed:
{"atoms": ["N", "C", "O", "C", "C", "C", "C", "C", "S", "C", "H", "H", "H", "H", "H", "H", "H"],
 "positions": [[-1.89, 1.984, -1.344], [-1.056, 1.889, -0.268], [-0.921, 2.799, 0.528], [-0.294, 0.606, -0.136], [-0.115, -0.285, -1.193], [0.611, -1.452, -0.989], [1.155, -1.738, 0.257], [0.983, -0.842, 1.313], [1.646, -1.127, 2.92], [0.263, 0.331, 1.11], [-2.491, 2.788, -1.359], [-2.212, 1.156, -1.807], [-0.503, -0.065, -2.176], [0.765, -2.143, -1.807], [1.717, -2.65, 0.402], [2.214, -2.303, 2.643], [0.125, 1.051, 1.905]]}

7.216 eV higher:
{"atoms": ["N", "C", "O", "C", "C", "C", "C", "C", "S", "C", "H", "H", "H", "H", "H", "H", "H"],
 "positions": [[-2.001, 2.036, -1.262], [-0.995, 1.944, -0.452], [-1.01, 2.744, 0.538], [-0.392, 0.63, -0.013], [-0.22, -0.179, -1.174], [0.61, -1.554, -0.897], [1.062, -1.82, 0.114], [0.998, -0.844, 1.224], [1.527, -1.022, 2.829], [0.196, 0.279, 1.175], [-2.476, 2.653, -1.377], [-2.226, 1.226, -1.775], [-0.544, -0.001, -2.3], [0.68, -2.067, -1.856], [1.714, -2.514, 0.354], [2.291, -2.286, 2.578], [0.212, 1.141, 1.877]]}

# COc1ccc([C@@H]2C(=O)NC(=O)[C@H]2B(O)O)cc1

0.169 eV higher:
{"atoms": ["C", "O", "C", "C", "C", "C", "C", "C", "O", "N", "C", "O", "C", "B", "O", "O", "C", "C", "H", "H", "H", "H", "H", "H", "H", "H", "H", "H", "H", "H"],
 "positions": [[0.349, -2.391, -4.444], [-0.725, -1.737, -3.797], [-0.431, -1.037, -2.671], [0.843, -0.926, -2.123], [1.029, -0.171, -0.965], [-0.032, 0.474, -0.345], [0.135, 1.238, 0.942], [1.524, 1.838, 1.124], [2.146, 2.521, 0.355], [1.972, 1.48, 2.392], [1.106, 0.677, 3.095], [1.284, 0.285, 4.229], [-0.084, 0.395, 2.214], [-1.448, 0.572, 3.01], [-2.54, 0.992, 2.318], [-1.532, 0.3, 4.332], [-1.306, 0.351, -0.908], [-1.507, -0.394, -2.056], [1.111, -1.677, -4.761], [0.804, -3.14, -3.795], [-0.077, -2.875, -5.315], [1.778, -1.455, -2.627], [2.031, -0.078, -0.566], [-0.558, 2.083, 0.933], [2.847, 1.806, 2.771], [-0.021, -0.67, 1.964], [-3.316, 1.051, 2.881], [-0.661, 0.086, 4.698], [-2.146, 0.839, -0.431], [-2.489, -0.49, -2.497]]}

Relaxed:
{"atoms": ["C", "O", "C", "C", "C", "C", "C", "C", "O", "N", "C", "O", "C", "B", "O", "O", "C", "C", "H", "H", "H", "H", "H", "H", "H", "H", "H", "H", "H", "H"],
 "positions": [[0.349, -2.391, -4.444], [-0.725, -1.737, -3.797], [-0.431, -1.037, -2.671], [0.843, -0.926, -2.123], [1.029, -0.171, -0.965], [-0.032, 0.474, -0.345], [0.135, 1.238, 0.942], [1.524, 1.838, 1.124], [2.146, 2.521, 0.355], [1.972, 1.48, 2.392], [1.106, 0.677, 3.095], [1.284, 0.285, 4.229], [-0.084, 0.395, 2.214], [-1.448, 0.572, 3.01], [-2.54, 0.992, 2.318], [-1.532, 0.3, 4.332], [-1.306, 0.351, -0.908], [-1.507, -0.394, -2.056], [1.111, -1.677, -4.761], [0.804, -3.14, -3.795], [-0.077, -2.875, -5.315], [1.692, -1.406, -2.581], [2.031, -0.078, -0.566], [-0.558, 2.083, 0.933], [2.847, 1.806, 2.771], [-0.021, -0.67, 1.964], [-3.316, 1.051, 2.881], [-0.661, 0.086, 4.698], [-2.146, 0.839, -0.431], [-2.489, -0.49, -2.497]]}

# C[S@@](=O)[C@@H]1CC[C@H]1F

Relaxed:
{"atoms": ["C", "S", "O", "C", "C", "C", "C", "F", "H", "H", "H", "H", "H", "H", "H", "H", "H"],
 "positions": [[-0.273, -0.72, -2.417], [-0.775, 0.703, -1.444], [-2.123, 0.399, -0.903], [0.373, 0.416, -0.086], [0.143, -0.828, 0.803], [0.441, 0.064, 2.033], [0.125, 1.275, 1.157], [0.932, 2.379, 1.301], [-0.928, -0.758, -3.283], [0.761, -0.592, -2.735], [-0.393, -1.619, -1.816], [1.398, 0.52, -0.441], [0.79, -1.682, 0.632], [-0.903, -1.128, 0.762], [1.501, 0.055, 2.28], [-0.154, -0.08, 2.93], [-0.916, 1.592, 1.228]]}

3.990 eV higher:
{"atoms": ["C", "S", "O", "C", "C", "C", "C", "F", "H", "H", "H", "H", "H", "H", "H", "H", "H"],
 "positions": [[-0.286, -0.775, -2.449], [-0.7, 0.786, -1.417], [-2.16, 0.284, -0.929], [0.369, 0.47, -0.237], [0.031, -0.838, 0.688], [0.499, -0.144, 2.095], [0.211, 1.265, 1.024], [1.0, 2.362, 1.282], [-1.04, -0.788, -3.298], [0.861, -0.678, -2.59], [-0.455, -1.629, -1.851], [1.227, 0.563, -0.606], [0.882, -1.574, 0.651], [-0.992, -1.088, 0.656], [1.412, -0.161, 2.304], [-0.092, -0.182, 3.003], [-0.926, 1.644, 1.305]]}